# Conformers (computed, gas phase, atoms numbered as in the SMILES, hydrogens last, machine-learned potential, ±0.4 kJ/mol)

## CC(=O)N[C@@H]1CC[C@@H]([C@@](C)(S)CC(C)C)[C@@H]1/C=N\O

conformer  shape                                                                                                                           ΔE (kJ/mol)
1          C1-C2-N4-C5 -171°; C2-N4-C5-C6 -169°; C7-C8-C9-C10 59°; C8-C9-S11-H33 53°; C8-C9-C12-C13 179°                                   0.0
2          C1-C2-N4-C5 -172°; C2-N4-C5-C6 -169°; C7-C8-C9-C10 55°; C8-C9-S11-H33 -81°; C8-C9-C12-C13 -60°                                  3.2
3          C1-C2-N4-C5 -171°; C2-N4-C5-C6 -72°; C7-C8-C9-C10 -52°; C8-C9-S11-H33 -63°; C8-C9-C12-C13 83°; hydrogen bond N4-H···O19 2.25 Å  4.2
4          C1-C2-N4-C5 178°; C2-N4-C5-C6 -84°; C7-C8-C9-C10 -63°; C8-C9-S11-H33 -81°; C8-C9-C12-C13 171°                                   7.6
5          C1-C2-N4-C5 -170°; C2-N4-C5-C6 -161°; C7-C8-C9-C10 -51°; C8-C9-S11-H33 -164°; C8-C9-C12-C13 -161°                               11.1

## CC(=O)N[C@@H]1CC[C@@H]([C@@](C)(S)CC(C)C)[C@H]1/C=N\O

conformer  shape                                                                                            ΔE (kJ/mol)
1          C1-C2-N4-C5 -175°; C2-N4-C5-C6 -76°; C7-C8-C9-C10 -62°; C8-C9-S11-H33 83°; C8-C9-C12-C13 159°    0.0
2          C1-C2-N4-C5 180°; C2-N4-C5-C6 64°; C7-C8-C9-C10 51°; C8-C9-S11-H33 -60°; C8-C9-C12-C13 162°      5.0
3          C1-C2-N4-C5 -178°; C2-N4-C5-C6 63°; C7-C8-C9-C10 54°; C8-C9-S11-H33 -94°; C8-C9-C12-C13 -44°     5.1
4          C1-C2-N4-C5 -176°; C2-N4-C5-C6 -161°; C7-C8-C9-C10 -68°; C8-C9-S11-H33 -76°; C8-C9-C12-C13 158°  5.5
5          C1-C2-N4-C5 1°; C2-N4-C5-C6 -123°; C7-C8-C9-C10 -50°; C8-C9-S11-H33 -88°; C8-C9-C12-C13 173°     7.9

## CC(=O)N[C@@H]1CC[C@H]([C@@](C)(S)CC(C)C)[C@@H]1/C=N/O

conformer  shape                                                                                            ΔE (kJ/mol)
1          C1-C2-N4-C5 -178°; C2-N4-C5-C6 -78°; C7-C8-C9-C10 -178°; C8-C9-S11-H33 -85°; C8-C9-C12-C13 171°  0.0
2          C1-C2-N4-C5 -177°; C2-N4-C5-C6 -79°; C7-C8-C9-C10 -56°; C8-C9-S11-H33 58°; C8-C9-C12-C13 -178°   6.0
3          C1-C2-N4-C5 -175°; C2-N4-C5-C6 -160°; C7-C8-C9-C10 -54°; C8-C9-S11-H33 -81°; C8-C9-C12-C13 -47°  6.1
4          C1-C2-N4-C5 -177°; C2-N4-C5-C6 -79°; C7-C8-C9-C10 -52°; C8-C9-S11-H33 54°; C8-C9-C12-C13 -59°    7.9
5          C1-C2-N4-C5 -172°; C2-N4-C5-C6 -166°; C7-C8-C9-C10 61°; C8-C9-S11-H33 68°; C8-C9-C12-C13 155°    9.6

## NCNc1cccc(CN)c1

conformer  shape                                                                                           ΔE (kJ/mol)
1          H12-N1-C2-N3 -60°; N1-C2-N3-C4 60°; C2-N3-C4-C5 -157°; C7-C8-C9-N10 -146°; C8-C9-N10-H22 -176°  0.0
2          H12-N1-C2-N3 -57°; N1-C2-N3-C4 61°; C2-N3-C4-C5 24°; C7-C8-C9-N10 -87°; C8-C9-N10-H22 58°       0.9
3          H12-N1-C2-N3 -57°; N1-C2-N3-C4 61°; C2-N3-C4-C5 25°; C7-C8-C9-N10 41°; C8-C9-N10-H22 -177°      1.8
4          H12-N1-C2-N3 60°; N1-C2-N3-C4 60°; C2-N3-C4-C5 -157°; C7-C8-C9-N10 -37°; C8-C9-N10-H22 177°     1.9
5          H12-N1-C2-N3 60°; N1-C2-N3-C4 60°; C2-N3-C4-C5 26°; C7-C8-C9-N10 -40°; C8-C9-N10-H22 178°       2.0

## N#Cc1ccc(-c2cccnc2C=O)cc1

conformer  shape                                   ΔE (kJ/mol)
1          C5-C6-C7-C8 89°; N11-C12-C13-O14 -180°  0.0
2          C5-C6-C7-C8 90°; N11-C12-C13-O14 -1°    14.9

## CC(=O)CCC(=O)C(=O)CS

conformer  shape                                                                                        ΔE (kJ/mol)
1          C1-C2-C4-C5 173°; C2-C4-C5-C6 -62°; C4-C5-C6-O7 -18°; C5-C6-C8-O9 29°; C6-C8-C10-S11 76°     0.0
2          C1-C2-C4-C5 -172°; C2-C4-C5-C6 -58°; C4-C5-C6-O7 -54°; C5-C6-C8-O9 25°; C6-C8-C10-S11 -166°  0.8
3          C1-C2-C4-C5 -162°; C2-C4-C5-C6 -45°; C4-C5-C6-O7 146°; C5-C6-C8-O9 -24°; C6-C8-C10-S11 168°  3.8